Vibrations (calculated, gas phase, harmonic)

C=CCCC(=S)OCc1ccccc1, C12H14OS

Frequencies (harmonic, cm-1): 36, 42, 53, 68, 81, 100, 166, 206, 220, 315, 330, 372, 384, 409, 431, 482, 548, 610, 624, 628, 672, 702, 710, 770, 835, 855, 860, 924, 936, 943, 952, 988, 993, 1003, 1008, 1014, 1020, 1038, 1050, 1092, 1109, 1174, 1195, 1200, 1238, 1241, 1244, 1267, 1314, 1323, 1340, 1351, 1366, 1373, 1415, 1456, 1480, 1490, 1493, 1498, 1534, 1635, 1656, 1694, 3042, 3062, 3085, 3097, 3127, 3138, 3146, 3147, 3174, 3183, 3192, 3200, 3208, 3234
Zero-point energy: 607.7 kJ/mol
Entropy at 298.15 K (vibrations below 60 cm^-1 counted as 60): 492.3 J/(mol K)
Rotational constants (GHz): 0.938, 0.468, 0.409

CS(=O)(=O)c1nc(N(CS)[C@H](Cl)S(=O)(=O)c2cc(F)cs2)co1, C10H10ClFN2O5S4

Frequencies (harmonic, cm-1): 25, 28, 45, 50, 50, 71, 76, 95, 104, 120, 136, 147, 180, 184, 192, 210, 235, 255, 270, 280, 285, 299, 312, 318, 341, 353, 369, 392, 416, 441, 483, 507, 542, 546, 551, 577, 599, 613, 651, 681, 696, 711, 721, 726, 758, 776, 784, 798, 835, 869, 887, 954, 964, 980, 986, 994, 1021, 1047, 1088, 1125, 1179, 1185, 1186, 1203, 1218, 1228, 1234, 1318, 1321, 1343, 1357, 1385, 1395, 1396, 1420, 1434, 1442, 1450, 1456, 1474, 1560, 1590, 1654, 2712, 3053, 3066, 3138, 3171, 3171, 3192, 3238, 3262, 3318
Zero-point energy: 553.3 kJ/mol
Entropy at 298.15 K (vibrations below 60 cm^-1 counted as 60): 676.2 J/(mol K)
Rotational constants (GHz): 0.270, 0.155, 0.134

O=CCC(=O)C[C@H](O)c1ccncc1, C10H11NO3

Frequencies (harmonic, cm-1): 26, 41, 45, 84, 94, 127, 164, 203, 246, 262, 323, 384, 400, 448, 484, 538, 549, 591, 620, 676, 713, 730, 758, 821, 828, 889, 898, 913, 944, 984, 993, 1006, 1008, 1064, 1090, 1101, 1131, 1146, 1212, 1230, 1237, 1239, 1251, 1284, 1318, 1355, 1367, 1390, 1419, 1430, 1443, 1450, 1456, 1533, 1612, 1651, 1762, 1782, 2957, 3014, 3033, 3041, 3094, 3104, 3168, 3173, 3185, 3226, 3784
Zero-point energy: 517.5 kJ/mol
Entropy at 298.15 K (vibrations below 60 cm^-1 counted as 60): 482.9 J/(mol K)
Rotational constants (GHz): 1.380, 0.357, 0.303

N#Cc1cc(C=O)cc([C@](N)(O)c2nc[nH]n2)c1C=O, C12H9N5O3

Frequencies (harmonic, cm-1): 26, 37, 59, 90, 98, 125, 136, 163, 173, 190, 194, 264, 274, 282, 311, 332, 340, 383, 391, 405, 419, 457, 472, 532, 561, 574, 598, 638, 646, 672, 682, 686, 751, 787, 801, 842, 868, 908, 920, 942, 971, 976, 1000, 1010, 1018, 1023, 1088, 1114, 1126, 1178, 1184, 1209, 1237, 1279, 1297, 1322, 1341, 1352, 1406, 1436, 1438, 1460, 1470, 1491, 1498, 1550, 1613, 1644, 1667, 1750, 1763, 2279, 2940, 3014, 3191, 3227, 3274, 3496, 3582, 3620, 3671
Zero-point energy: 545.7 kJ/mol
Entropy at 298.15 K (vibrations below 60 cm^-1 counted as 60): 554.1 J/(mol K)
Rotational constants (GHz): 0.468, 0.291, 0.215